# Computed bond dissociation enthalpy by substituent (isolated molecules, 298.15 K, from a machine-learned potential, ±0.4 kcal/mol)

| substituent | molecule | product | bond dissociation enthalpy (kcal/mol) |
| --- | --- | --- | --- |
| H | CPS | C[P]S + [H] | 75.6 |
| dihydroxyboryl | OB(O)CPS | OB(O)C[P]S + [H] | 75.7 |
| ethyl | CCCPS | CCC[P]S + [H] | 76.4 |
| allyl | C=CCCPS | C=CCC[P]S + [H] | 76.6 |
| amino | NCPS | NC[P]S + [H] | 76.9 |
| propynyl | CC#CCPS | CC#CC[P]S + [H] | 77.1 |